# Electron affinities of radicals, calculated (gas phase, 298.15 K, machine-learned potential, ±0.02 eV)

radical: anion, electron affinity (eV)
- FC(F)C1CCO[N]1: FC(F)C1CCO[N-]1, 0.817
- FC(F)C1CC[N]C1: FC(F)C1CC[N-]C1, 1.099